## Computed reaction thermochemistry (isolated molecules, 298.15 K, from a machine-learned potential, ±0.03 eV)

{"reaction": "CN(C)CCCCCC(F)(F)F + C → CCCCCCN(C)C + FC(F)F", "delta_h_ev": 0.451, "gibbs_energy_of_reaction_ev": 0.327}
{"reaction": "CN(C)CCCCCC(F)(F)F + ClCl → CN(C)CCC(Cl)CCC(F)(F)F + Cl", "delta_h_ev": -1.331, "gibbs_energy_of_reaction_ev": -1.289}
{"reaction": "Brc1ccc(C2CC2)nn1 + Cl → Clc1ccc(C2CC2)nn1 + Br", "delta_h_ev": 0.029, "gibbs_energy_of_reaction_ev": 0.028}
{"reaction": "Brc1ccc(C2CC2)nn1 + ClCl → Clc1cc(C2CC2)nnc1Br + Cl", "delta_h_ev": -1.163, "gibbs_energy_of_reaction_ev": -1.137}